Computed enthalpies of isomers (isolated molecules, 298.15 K)

C14H18F3N3O4 (±1 kcal/mol)

| isomer | ΔH relative to the lowest isomer listed (kcal/mol) |
| --- | --- |
| CC(=O)N[C@@H](CO)[C@@H]1C[C@@H]1Oc1cccc(NC(F)(F)F)c1NO | 0.0 |
| CCN[C@@H](OC(F)(F)F)c1ncoc1[C@](C)(OCC)c1cnoc1 | 9.5 |
| Cc1ccc(OC[C@]2(C)CC[C@@](OC(F)(F)F)([N+](=O)[O-])CC2)nn1 | 31.0 |

C10H8N2O3 (±0.7 kcal/mol)

| isomer | ΔH relative to the lowest isomer listed (kcal/mol) |
| --- | --- |
| N#Cc1cccc(C(=O)NCC(=O)O)c1 | 0.0 |
| CC(=O)Oc1nc2ccc(C=O)cc2[nH]1 | 5.5 |
| CC(=O)c1c[nH]c2cc([N+](=O)[O-])ccc12 | 70.2 |
| COc1ccc2ccc([N+](=O)[O-])cc2n1 | 76.4 |
| C#Cc1cccc(NC(=O)C[N+](=O)[O-])c1 | 109.7 |

C12H12N2O (±0.2 kcal/mol)

| isomer | ΔH relative to the lowest isomer listed (kcal/mol) |
| --- | --- |
| CC(=O)N/C=C(\C)c1ccc(C#N)cc1 | 0.0 |
| CC(=O)N/C=C(/C)c1ccc(C#N)cc1 | 0.1 |

C11H11NO3 (±0.2 kcal/mol)

| isomer | ΔH relative to the lowest isomer listed (kcal/mol) |
| --- | --- |
| CC(=O)C(=O)/C=C/[C@@H](O)c1ccncc1 | 0.0 |
| CC(=O)C(=O)/C=C\[C@@H](O)c1ccncc1 | 0.3 |

C10H8N4O2 (±0.7 kcal/mol)

| isomer | ΔH relative to the lowest isomer listed (kcal/mol) |
| --- | --- |
| NC(=O)c1cccc(Oc2cncnc2)n1 | 0.0 |
| O/N=C/c1cccc(Oc2ncncn2)c1 | 45.2 |
| COCC(=O)c1c[nH]c2c(C#N)nncc12 | 48.5 |
| C=Cc1cc(N)c2ncc([N+](=O)[O-])cc2n1 | 66.4 |
| O=[N+]([O-])c1cccc(/C=C/n2ccnn2)c1 | 101.3 |
| O/N=C\O/N=C/c1cnnc2ccccc12 | 106.4 |

C5H7ClO2 (±0.18 kcal/mol)

| isomer | ΔH relative to the lowest isomer listed (kcal/mol) |
| --- | --- |
| O=C[C@@H](O)/C=C/CCl | 0.0 |
| O=C[C@@H](O)/C=C\CCl | 1.3 |